## Electron affinities of radicals (calculated, gas phase, 298.15 K, ±0.4 kcal/mol)

{"radical": "CSCOCC[NH]", "anion": "CSCOCC[NH-]", "electron_affinity_kcal_per_mol": 22.4}
{"radical": "CSCO[CH]C#N", "anion": "CSCO[CH-]C#N", "electron_affinity_kcal_per_mol": 32.7}
{"radical": "CSCO[CH]C(=O)O", "anion": "CSCO[CH-]C(=O)O", "electron_affinity_kcal_per_mol": 37.6}
{"radical": "CSCOCC[O]", "anion": "CSCOCC[O-]", "electron_affinity_kcal_per_mol": 50.8}
{"radical": "CSCOCC([O])=O", "anion": "CSCOCC(=O)[O-]", "electron_affinity_kcal_per_mol": 87.3}